**Calculated reaction energies (isolated molecules, 298.15 K, ±0.5 to 1.2 kcal/mol)**

| reaction | reaction enthalpy (kcal/mol) | ΔG (kcal/mol) |
| --- | --- | --- |
| COC(=O)c1cc(Cl)oc1N + 2 water, O → COC(=O)c1cc(Cl)oc1[N+](=O)[O-] + 3 hydrogen, [H][H] | 128.6 | 125.0 |
| methyl formate, COC=O + Cc1cc(Cl)oc1[N+](=O)[O-] → COC(=O)c1cc(Cl)oc1[N+](=O)[O-] + methane, C | -1.1 | 1.2 |
| CCC(C)(C(NN)C(=O)c1nnno1)C(C)c1ccccc1 → CC(c1ccccc1)C1(C(NN)C(=O)c2nnno2)CCC1 + hydrogen, [H][H] | 30.0 | 22.1 |
| CC(c1ccccc1[N+](=O)[O-])C1(C(NN)C(=O)c2nnno2)CCC1 + water, O → CC(c1ccccc1)C1(C(NN)C(=O)c2nnno2)CCC1 + nitric acid, O[N+](=O)[O-] | 25.5 | 22.9 |
| CC(=N)Cc1cccs1 + carbon dioxide, O=C=O → N=C(CC(=O)O)Cc1cccs1 | 7.6 | 18.9 |
| 2-ethylthiophene, CCc1cccs1 + N=CCC(=O)O → N=C(CC(=O)O)Cc1cccs1 + methane, C | -7.8 | -5.2 |
| N#CC1CCN(N)C(Cl)C1 + hydrogen chloride, Cl → N#CC1CCN(N)CC1 + chlorine, ClCl | 28.7 | 28.2 |
| N#CC1(Cl)CCN(N)CC1 + hydrogen chloride, Cl → N#CC1CCN(N)CC1 + chlorine, ClCl | 27.1 | 26.3 |
| CC(O)c1coc(C(F)(F)F)n1 → C=Cc1coc(C(F)(F)F)n1 + water, O | 9.4 | -1.7 |
| FC(F)(F)c1nc(CCCl)co1 → C=Cc1coc(C(F)(F)F)n1 + hydrogen chloride, Cl | 12.8 | 2.2 |
| methylamine, CN + NCNC(=O)O → CNC(=O)NCN + water, O | -3.7 | -2.6 |
| NCNC(=O)NCCl + hydrogen chloride, Cl → CNC(=O)NCN + chlorine, ClCl | 30.3 | 29.3 |